**Molecules in contact (calculated, isolated molecules, best geometry found, against the relaxed molecules far apart, from a machine-learned potential, ±0.4 kJ/mol)**

| pair | energy gained on contact (kJ/mol) |
| --- | --- |
| N with CCCC | 5.5 |
| BrC1=CC1 with C | 5.7 |
| COCP(C)C with CN(C)C | 17.8 |
| CC(=S)OCBr with CC(=O)O | 20.3 |
| C=CCCCBr with Nc1ccccc1 | 24.1 |
| Fc1ccc[nH]1 with c1cnc[nH]1 | 42.6 |
| CC(=O)[O-] with CCl | 53.6 |
| [NH4+] with CSC | 83.3 |